## Computed electron affinities of radicals (isolated molecules, 298.15 K, from a machine-learned potential, ±0.5 kcal/mol)

| radical | anion | electron affinity (kcal/mol) |
| --- | --- | --- |
| C=C(C)C([O])(C#N)CS(C)(=O)=O | C=C(C)C([O-])(C#N)CS(C)(=O)=O | 86.3 |
| C=C(C)C(O)(C#N)[CH]S(C)(=O)=O | C=C(C)C(O)(C#N)[CH-]S(C)(=O)=O | 70.0 |
| [CH2]S(=O)(=O)CC(O)(C#N)C(=C)C | C=C(C)C(O)(C#N)CS([CH2-])(=O)=O | 66.2 |